Calculated proton affinities (isolated molecules, 298.15 K, from a machine-learned potential, ±0.5 kcal/mol)

NCCNC(=O)NCCO:

ion formed: atom; proton affinity (kcal/mol)
- NCCNC(=[OH+])NCCO: O; 237.6
- [NH3+]CCNC(=O)NCCO: N; 237.6

NCCNC(=O)NCCl:

- [NH3+]CCNC(=O)NCCl: N; 232.4

NCCNC(=O)NCF:

- [NH3+]CCNC(=O)NCF: N; 231.9

NCCNC(=O)NCN:

- NCNC(=O)NCC[NH3+]: N; 240.9
- NCCNC(=O)NC[NH3+]: N; 233.7
- NCCNC(=[OH+])NCN: O; 233.0